# Calculated conformers (gas phase, atoms numbered as in the SMILES, hydrogens last, machine-learned potential, ±0.1 kcal/mol)

## NCOCC(F)(F)F

conformer: shape, ΔE (kcal/mol)
- 1: H9-N1-C2-O3 -63°; N1-C2-O3-C4 -169°; C2-O3-C4-C5 -87°; O3-C4-C5-F6 -176°, 0.00
- 2: H9-N1-C2-O3 -60°; N1-C2-O3-C4 180°; C2-O3-C4-C5 180°; O3-C4-C5-F6 -60°, 0.09
- 3: H9-N1-C2-O3 59°; N1-C2-O3-C4 103°; C2-O3-C4-C5 -81°; O3-C4-C5-F6 68°, 0.40
- 4: H9-N1-C2-O3 -55°; N1-C2-O3-C4 -70°; C2-O3-C4-C5 -173°; O3-C4-C5-F6 -180°, 0.47
- 5: H9-N1-C2-O3 -154°; N1-C2-O3-C4 65°; C2-O3-C4-C5 -172°; O3-C4-C5-F6 62°, 1.33

## S[C@@H]1CS1

- 1: H5-S1-C2-C3 151°, 0.00
- 2: H5-S1-C2-C3 -88°, 0.28
- 3: H5-S1-C2-C3 45°, 0.57

## C=C[C@@H](C[C@H](C=C)c1ccco1)B(O)O

- 1: C1-C2-C3-C4 135°; C2-C3-C4-C5 -62°; C3-C4-C5-C6 -63°; C4-C5-C6-C7 119°; C4-C5-C8-C9 13°, 0.00
- 2: C1-C2-C3-C4 135°; C2-C3-C4-C5 -63°; C3-C4-C5-C6 -63°; C4-C5-C6-C7 115°; C4-C5-C8-C9 -119°, 0.20
- 3: C1-C2-C3-C4 129°; C2-C3-C4-C5 57°; C3-C4-C5-C6 -177°; C4-C5-C6-C7 115°; C4-C5-C8-C9 -101°, 1.05

## C=C[C@H](C[C@H](C=C)B(O)O)c1ccco1

- 1: C1-C2-C3-C4 -124°; C2-C3-C4-C5 57°; C3-C4-C5-C6 179°; C4-C5-C6-C7 117°; C4-C5-B8-O9 -105°, 0.00
- 2: C1-C2-C3-C4 -128°; C2-C3-C4-C5 75°; C3-C4-C5-C6 -66°; C4-C5-C6-C7 143°; C4-C5-B8-O9 -26°, 3.04
- 3: C1-C2-C3-C4 109°; C2-C3-C4-C5 64°; C3-C4-C5-C6 -76°; C4-C5-C6-C7 143°; C4-C5-B8-O9 -138°, 5.59
- 4: C1-C2-C3-C4 -125°; C2-C3-C4-C5 70°; C3-C4-C5-C6 -73°; C4-C5-C6-C7 143°; C4-C5-B8-O9 -133°, 6.04

## C[C@@H](Cc1cc(/C=N/O)c2c(O)nncc2n1)O[C@@H]1CCCS1

- 1: C1-C2-C3-C4 67°; C2-C3-C4-C5 87°; C5-C6-C7-N8 0°; C7-N8-O9-H32 -179°; C10-C11-O12-H33 180°, 0.00
- 2: C1-C2-C3-C4 68°; C2-C3-C4-C5 84°; C5-C6-C7-N8 -19°; C7-N8-O9-H32 178°; C10-C11-O12-H33 -180°, 0.52
- 3: C1-C2-C3-C4 63°; C2-C3-C4-C5 79°; C5-C6-C7-N8 -20°; C7-N8-O9-H32 179°; C10-C11-O12-H33 -179°, 0.54
- 4: C1-C2-C3-C4 -66°; C2-C3-C4-C5 -72°; C5-C6-C7-N8 19°; C7-N8-O9-H32 -178°; C10-C11-O12-H33 180°, 1.32
- 5: C1-C2-C3-C4 61°; C2-C3-C4-C5 79°; C5-C6-C7-N8 17°; C7-N8-O9-H32 -178°; C10-C11-O12-H33 179°, 2.40

## C[C@@H](Cc1cc(/C=N/O)c2c(O)nncc2n1)O[C@H]1CCCS1

- 1: C1-C2-C3-C4 -68°; C2-C3-C4-C5 108°; C5-C6-C7-N8 -13°; C7-N8-O9-H32 179°; C10-C11-O12-H33 -180°, 0.00
- 2: C1-C2-C3-C4 -69°; C2-C3-C4-C5 101°; C5-C6-C7-N8 -19°; C7-N8-O9-H32 179°; C10-C11-O12-H33 -179°, 0.02
- 3: C1-C2-C3-C4 -180°; C2-C3-C4-C5 -88°; C5-C6-C7-N8 24°; C7-N8-O9-H32 -179°; C10-C11-O12-H33 179°, 0.16
- 4: C1-C2-C3-C4 57°; C2-C3-C4-C5 75°; C5-C6-C7-N8 -22°; C7-N8-O9-H32 179°; C10-C11-O12-H33 -179°, 0.23
- 5: C1-C2-C3-C4 63°; C2-C3-C4-C5 83°; C5-C6-C7-N8 -14°; C7-N8-O9-H32 179°; C10-C11-O12-H33 -179°, 0.96